# Computed torsional energies (isolated molecules, the rest relaxed at each angle, atoms numbered as in the SMILES, hydrogens last, from a machine-learned potential, ±0.004 eV)

## CC#CCC[S@@](C)=O

C4-C5-S6-C7 angle (degrees),relative energy (eV)
0,0.236
60,0.065
120,0.144
180,0.000
240,0.129
300,0.026

## CCc1ccc(-c2ccc(Cl)cc2)o1

C1-C2-C3-C4 angle (degrees),relative energy (eV)
0,0.000
60,0.056
120,0.002
180,0.081
240,0.002
300,0.056

## propionic acid (CCC(=O)O)

C1-C2-C3-O4 angle (degrees),relative energy (eV)
0,0.000
60,0.045
120,0.043
180,0.065
240,0.043
300,0.045